# Calculated conformers (gas phase, atoms numbered as in the SMILES, hydrogens last, machine-learned potential, ±0.4 kJ/mol)

## N#CC[C@@H]1CC[C@@H](CF)C1=O

conformer  shape                               relative energy (kJ/mol)
1          C2-C3-C4-C5 54°; C6-C7-C8-F9 55°    0.0
2          C2-C3-C4-C5 -63°; C6-C7-C8-F9 56°   0.7
3          C2-C3-C4-C5 54°; C6-C7-C8-F9 -64°   3.5
4          C2-C3-C4-C5 -64°; C6-C7-C8-F9 -65°  3.8
5          C2-C3-C4-C5 53°; C6-C7-C8-F9 56°    7.7

## N#CC[C@@H]1CC[C@H](CF)C1=O

conformer  shape                               relative energy (kJ/mol)
1          C2-C3-C4-C5 -64°; C6-C7-C8-F9 -53°  0.0
2          C2-C3-C4-C5 55°; C6-C7-C8-F9 65°    2.4
3          C2-C3-C4-C5 -64°; C6-C7-C8-F9 67°   4.1
4          C2-C3-C4-C5 52°; C6-C7-C8-F9 66°    5.2
5          C2-C3-C4-C5 45°; C6-C7-C8-F9 -53°   9.2

## N#CC[C@@H]1CC[C@@H](CN)C1=O

conformer  shape                                                  relative energy (kJ/mol)
1          C2-C3-C4-C5 54°; C6-C7-C8-N9 66°; C7-C8-N9-H22 80°     0.0
2          C2-C3-C4-C5 -64°; C6-C7-C8-N9 67°; C7-C8-N9-H22 81°    0.6
3          C2-C3-C4-C5 55°; C6-C7-C8-N9 -174°; C7-C8-N9-H22 -52°  4.6
4          C2-C3-C4-C5 -64°; C6-C7-C8-N9 -174°; C7-C8-N9-H22 66°  5.2
5          C2-C3-C4-C5 53°; C6-C7-C8-N9 -61°; C7-C8-N9-H22 175°   6.4